**Bond lengths and angles, computed (isolated molecules, atoms numbered as in the SMILES, hydrogens last)**

**Nc1ccc2cccnc2c1**

bond	length (Å)
N1-C2	1.393
C2:C3	1.420
C3:C4	1.367
C4:C5	1.416
C5:C6	1.410
C6:C7	1.370
C7:C8	1.412
C8:N9	1.315
N9:C10	1.365
C10:C11	1.412
C11:C2	1.376
C10:C5	1.418

angle	value (degrees)
N1-C2-C3	118.7
N1-C2-C11	121.7
C3-C2-C11	119.5
C2-C3-C4	120.7
C3-C4-C5	120.7
C4-C5-C6	123.2
C4-C5-C10	118.7
C6-C5-C10	118.1
C5-C6-C7	119.1
C6-C7-C8	118.5
C7-C8-N9	124.6
C8-N9-C10	117.4
N9-C10-C11	118.0
N9-C10-C5	122.3

**CS[C@H]1C[C@@H](Cl)OC1=O**

bond	length (Å)
C1-S2	1.801
S2-C3	1.814
C3-C4	1.522
C4-C5	1.527
C5-Cl6	1.786
C5-O7	1.407
O7-C8	1.370
C8=O9	1.192
C8-C3	1.515

angle	value (degrees)
C1-S2-C3	99.3
S2-C3-C4	111.5
S2-C3-C8	109.7
C4-C3-C8	103.0
C3-C4-C5	103.1
C4-C5-Cl6	112.0
C4-C5-O7	106.5
Cl6-C5-O7	109.9
C5-O7-C8	111.2
O7-C8-O9	121.8
O7-C8-C3	109.5
O9-C8-C3	128.6

**NC[C@]12CCC[C@H]1c1nccnc1N2**

bond	length (Å)
N1-C2	1.461
C2-C3	1.521
C3-C4	1.532
C4-C5	1.526
C5-C6	1.530
C6-C7	1.543
C7-C8	1.500
C8:N9	1.311
N9:C10	1.355
C10:C11	1.381
C11:N12	1.350
N12:C13	1.319
C13-N14	1.369
C7-C3	1.564
C13:C8	1.412
N14-C3	1.471

angle	value (degrees)
N1-C2-C3	109.9
C2-C3-C4	114.1
C2-C3-C7	113.0
C2-C3-N14	109.9
C4-C3-C7	104.9
C4-C3-N14	110.1
C7-C3-N14	104.4
C3-C4-C5	103.4
C4-C5-C6	102.8
C5-C6-C7	104.5
C6-C7-C8	114.5
C6-C7-C3	105.9
C8-C7-C3	102.7
C7-C8-N9	127.6